Calculated conformers (gas phase, atoms numbered as in the SMILES, hydrogens last, ±0.004 eV)

C=CCCC(=O)/C=C(/C)O:

conformer	shape	relative energy (eV)
1	C1-C2-C3-C4 -117°; C2-C3-C4-C5 -68°; C3-C4-C5-O6 -14°; C4-C5-C7-C8 179°; C7-C8-O10-H22 0°; hydrogen bond O10-H···O6 1.65 Å	0.000
2	C1-C2-C3-C4 117°; C2-C3-C4-C5 178°; C3-C4-C5-O6 -4°; C4-C5-C7-C8 -179°; C7-C8-O10-H22 0°; hydrogen bond O10-H···O6 1.65 Å	0.006
3	C1-C2-C3-C4 -1°; C2-C3-C4-C5 180°; C3-C4-C5-O6 0°; C4-C5-C7-C8 -179°; C7-C8-O10-H22 0°; hydrogen bond O10-H···O6 1.65 Å	0.013
4	C1-C2-C3-C4 118°; C2-C3-C4-C5 177°; C3-C4-C5-O6 -68°; C4-C5-C7-C8 -178°; C7-C8-O10-H22 0°; hydrogen bond O10-H···O6 1.63 Å	0.025
5	C1-C2-C3-C4 -119°; C2-C3-C4-C5 -179°; C3-C4-C5-O6 80°; C4-C5-C7-C8 177°; C7-C8-O10-H22 0°; hydrogen bond O10-H···O6 1.64 Å	0.025

CN[C@]1(Cl)C[C@@H](/C=C(\OC)[C@@H]2CCNCOC2)[C@H](C(F)F)O1:

conformer	shape	relative energy (eV)
1	C1-N2-C3-Cl4 63°; C5-C6-C7-C8 -124°; C7-C8-O9-C10 -141°; C7-C8-C11-C12 9°; C6-C18-C19-F20 67°	0.000
2	C1-N2-C3-Cl4 58°; C5-C6-C7-C8 -122°; C7-C8-O9-C10 -132°; C7-C8-C11-C12 13°; C6-C18-C19-F20 177°	0.054
3	C1-N2-C3-Cl4 57°; C5-C6-C7-C8 58°; C7-C8-O9-C10 -132°; C7-C8-C11-C12 -124°; C6-C18-C19-F20 -59°	0.113
4	C1-N2-C3-Cl4 -61°; C5-C6-C7-C8 -121°; C7-C8-O9-C10 123°; C7-C8-C11-C12 -97°; C6-C18-C19-F20 62°	0.134
5	C1-N2-C3-Cl4 -69°; C5-C6-C7-C8 -130°; C7-C8-O9-C10 -130°; C7-C8-C11-C12 11°; C6-C18-C19-F20 66°	0.159

NS(=O)(=O)CC=O:

conformer	shape	relative energy (eV)
1	H8-N1-S2-O3 9°; N1-S2-C5-C6 -61°; S2-C5-C6-O7 131°	0.000
2	H8-N1-S2-O3 -10°; N1-S2-C5-C6 64°; S2-C5-C6-O7 136°	0.037
3	H8-N1-S2-O3 132°; N1-S2-C5-C6 -180°; S2-C5-C6-O7 -142°	0.038
4	H8-N1-S2-O3 4°; N1-S2-C5-C6 -180°; S2-C5-C6-O7 0°	0.154

C=C(C)[C@H]1O[C@@H]1C(C)C:

conformer	shape	relative energy (eV)
1	C1-C2-C4-O5 3°; O5-C6-C7-C8 73°	0.000
2	C1-C2-C4-O5 1°; O5-C6-C7-C8 -169°	0.030
3	C1-C2-C4-O5 1°; O5-C6-C7-C8 -52°	0.035
4	C1-C2-C4-O5 -114°; O5-C6-C7-C8 -171°	0.093
5	C1-C2-C4-O5 -114°; O5-C6-C7-C8 71°	0.100

CSc1cc(C(N)=O)[nH]n1:

conformer	shape	relative energy (eV)
1	C1-S2-C3-C4 179°; C4-C5-C6-N7 0°; C5-C6-N7-H15 -7°	0.000
2	C1-S2-C3-C4 179°; C4-C5-C6-N7 159°; C5-C6-N7-H15 -32°	0.181

CS(=O)(=O)CCc1cccc(-c2ccccc2)c1:

conformer	shape	relative energy (eV)
1	C1-S2-C5-C6 84°; S2-C5-C6-C7 -64°; C5-C6-C7-C8 -72°; C10-C11-C12-C13 -37°	0.000
2	C1-S2-C5-C6 -82°; S2-C5-C6-C7 66°; C5-C6-C7-C8 -109°; C10-C11-C12-C13 39°	0.021
3	C1-S2-C5-C6 82°; S2-C5-C6-C7 -67°; C5-C6-C7-C8 -69°; C10-C11-C12-C13 38°	0.025
4	C1-S2-C5-C6 81°; S2-C5-C6-C7 -67°; C5-C6-C7-C8 111°; C10-C11-C12-C13 -140°	0.026
5	C1-S2-C5-C6 -180°; S2-C5-C6-C7 -180°; C5-C6-C7-C8 89°; C10-C11-C12-C13 -40°	0.059